Bond dissociation enthalpy by substituent (calculated, gas phase, 298.15 K, from a machine-learned potential, ±0.02 eV)

{"substituent": "vinyl", "molecule": "C=CCOc1cccc(C=O)c1", "product": "[CH2]C=C + [O]c1cccc(C=O)c1", "bond_dissociation_enthalpy_ev": 2.324}
{"substituent": "ethynyl", "molecule": "C#CCOc1cccc(C=O)c1", "product": "C#C[CH2] + [O]c1cccc(C=O)c1", "bond_dissociation_enthalpy_ev": 2.356}
{"substituent": "cyano", "molecule": "N#CCOc1cccc(C=O)c1", "product": "[CH2]C#N + [O]c1cccc(C=O)c1", "bond_dissociation_enthalpy_ev": 2.420}
{"substituent": "acetyl", "molecule": "CC(=O)COc1cccc(C=O)c1", "product": "[CH2]C(C)=O + [O]c1cccc(C=O)c1", "bond_dissociation_enthalpy_ev": 2.641}
{"substituent": "carboxy", "molecule": "O=Cc1cccc(OCC(=O)O)c1", "product": "[O]c1cccc(C=O)c1 + [CH2]C(=O)O", "bond_dissociation_enthalpy_ev": 2.657}
{"substituent": "carbamoyl", "molecule": "NC(=O)COc1cccc(C=O)c1", "product": "[CH2]C(N)=O + [O]c1cccc(C=O)c1", "bond_dissociation_enthalpy_ev": 2.817}
{"substituent": "nitro", "molecule": "O=Cc1cccc(OC[N+](=O)[O-])c1", "product": "[O]c1cccc(C=O)c1 + [CH2][N+](=O)[O-]", "bond_dissociation_enthalpy_ev": 2.887}
{"substituent": "bromo", "molecule": "O=Cc1cccc(OCBr)c1", "product": "[O]c1cccc(C=O)c1 + [CH2]Br", "bond_dissociation_enthalpy_ev": 2.929}
{"substituent": "methyl", "molecule": "CCOc1cccc(C=O)c1", "product": "[CH2]C + [O]c1cccc(C=O)c1", "bond_dissociation_enthalpy_ev": 3.011}
{"substituent": "benzyl", "molecule": "O=Cc1cccc(OCCc2ccccc2)c1", "product": "[O]c1cccc(C=O)c1 + [CH2]Cc1ccccc1", "bond_dissociation_enthalpy_ev": 3.039}
{"substituent": "hydroxymethyl", "molecule": "O=Cc1cccc(OCCO)c1", "product": "[O]c1cccc(C=O)c1 + [CH2]CO", "bond_dissociation_enthalpy_ev": 3.049}
{"substituent": "methoxy", "molecule": "COCOc1cccc(C=O)c1", "product": "[CH2]OC + [O]c1cccc(C=O)c1", "bond_dissociation_enthalpy_ev": 3.073}